Calculated positions (Å), a relaxed molecule. Atoms in no particular order

atom x y z
H1 3.410 -1.094 0.518
H2 1.079 -1.293 -2.393
C3 -0.938 -0.020 1.829
C4 -2.693 1.219 0.594
H5 2.581 -0.369 -2.383
C6 0.841 0.843 -0.681
H7 1.414 1.597 -1.217
H8 -0.061 -0.663 1.789
H9 -3.469 0.666 1.125
H10 -2.200 -0.629 -1.341
H11 -0.723 2.180 -0.592
H12 -2.601 -1.447 0.173
H13 3.484 0.548 -0.123
H14 -0.674 0.873 2.395
C15 -1.437 0.360 0.432
H16 -3.090 1.512 -0.379
H17 -2.475 2.125 1.159
C18 -0.401 1.180 -0.317
H19 2.536 -1.978 -1.659
H20 -1.722 -0.550 2.375
C21 1.965 -1.061 -1.805
H22 0.961 -1.148 0.077
H23 -0.972 -1.565 -0.494
C24 1.588 -0.440 -0.460
H25 2.579 0.224 1.356
C26 -1.820 -0.896 -0.355
C27 2.839 -0.176 0.376

SMILES: CC(C)/C=C\C(C)(C)C